**Bond strengths (computed, gas phase, 298.15 K, ±0.02 eV)**

C=CCCC(=O)OC(=O)CCCO

bond	radicals formed	bond dissociation enthalpy (eV)
C-C	allyl radical, [CH2]C=C + [CH2]C(=O)OC(=O)CCCO	3.098
C-H	C=C[CH]CC(=O)OC(=O)CCCO + hydrogen atom, [H]	3.838
C-C	[CH2]C(=O)OC(=O)CCC=C + [CH2]CO	3.838
C-C	[CH2]CC(=O)OC(=O)CCC=C + [CH2]O	3.876
C-C	[CH2]CC=C + O=[C]OC(=O)CCCO	3.986
C-O	C=CCC[C]=O + [O]C(=O)CCCO	3.988
C-O	C=CCCC([O])=O + O=[C]CCCO	3.996
C-C	C=CCCC(=O)O[C]=O + [CH2]CCO	4.028
C-H	C=CCCC(=O)OC(=O)[CH]CCO + hydrogen atom, [H]	4.051
C-H	C=CC[CH]C(=O)OC(=O)CCCO + hydrogen atom, [H]	4.075
C-H	C=CCCC(=O)OC(=O)CC[CH]O + hydrogen atom, [H]	4.189
C-O	[CH2]CCC(=O)OC(=O)CCC=C + hydroxyl radical, [OH]	4.220
C-C	vinyl radical, [CH]=C + [CH2]CC(=O)OC(=O)CCCO	4.354
C-H	C=CCCC(=O)OC(=O)C[CH]CO + hydrogen atom, [H]	4.380
O-H	C=CCCC(=O)OC(=O)CCC[O] + hydrogen atom, [H]	4.632
C-H	C=[C]CCC(=O)OC(=O)CCCO + hydrogen atom, [H]	4.690
C-H	[CH]=CCCC(=O)OC(=O)CCCO + hydrogen atom, [H]	4.848

CSC1CSCS1

bond	radicals formed	bond dissociation enthalpy (eV)
C-S	C[S] + [CH]1CSCS1	2.818
C-S	methyl radical, [CH3] + [S]C1CSCS1	3.156
C-H	CSC1CS[CH]S1 + hydrogen atom, [H]	3.798
C-H	CS[C]1CSCS1 + hydrogen atom, [H]	3.850
C-H	CSC1[CH]SCS1 + hydrogen atom, [H]	3.900
C-H	[CH2]SC1CSCS1 + hydrogen atom, [H]	4.102

CCCNC(=O)Cc1ccccc1

bond	radicals formed	bond dissociation enthalpy (eV)
C-C	CCCN[C]=O + benzyl radical, [CH2]c1ccccc1	3.319
C-C	ethyl radical, [CH2]C + [CH2]NC(=O)Cc1ccccc1	3.594
C-H	CCCNC(=O)[CH]c1ccccc1 + hydrogen atom, [H]	3.875
C-C	methyl radical, [CH3] + [CH2]CNC(=O)Cc1ccccc1	3.927
C-H	CC[CH]NC(=O)Cc1ccccc1 + hydrogen atom, [H]	4.045
C-N	[CH2]CC + [NH]C(=O)Cc1ccccc1	4.228
C-N	CCC[NH] + O=[C]Cc1ccccc1	4.265
C-H	C[CH]CNC(=O)Cc1ccccc1 + hydrogen atom, [H]	4.308
C-C	[CH2]C(=O)NCCC + phenyl radical, [c]1ccccc1	4.354
C-H	[CH2]CCNC(=O)Cc1ccccc1 + hydrogen atom, [H]	4.399
N-H	CCC[N]C(=O)Cc1ccccc1 + hydrogen atom, [H]	4.726
C-H	CCCNC(=O)Cc1c[c]ccc1 + hydrogen atom, [H]	4.888
C-H	CCCNC(=O)Cc1[c]cccc1 + hydrogen atom, [H]	4.892
C-H	CCCNC(=O)Cc1cc[c]cc1 + hydrogen atom, [H]	4.903

O=Cc1cccc(NC[N+](=O)[O-])c1

bond	radicals formed	bond dissociation enthalpy (eV)
C-N	[CH2]Nc1cccc(C=O)c1 + O=[N+][O-]	2.351
C-N	[NH]c1cccc(C=O)c1 + [CH2][N+](=O)[O-]	3.318
C-H	O=Cc1cccc(N[CH][N+](=O)[O-])c1 + hydrogen atom, [H]	3.623
C-H	O=[C]c1cccc(NC[N+](=O)[O-])c1 + hydrogen atom, [H]	3.961
N-H	O=Cc1cccc([N]C[N+](=O)[O-])c1 + hydrogen atom, [H]	4.074
C-C	formyl radical, [CH]=O + O=[N+]([O-])CNc1c[c]ccc1	4.297
C-N	O=Cc1c[c]ccc1 + [NH]C[N+](=O)[O-]	4.415
C-H	O=Cc1cc[c]c(NC[N+](=O)[O-])c1 + hydrogen atom, [H]	4.882
C-H	O=Cc1c[c]cc(NC[N+](=O)[O-])c1 + hydrogen atom, [H]	4.910
C-H	O=Cc1[c]ccc(NC[N+](=O)[O-])c1 + hydrogen atom, [H]	4.968
C-H	O=Cc1[c]c(NC[N+](=O)[O-])ccc1 + hydrogen atom, [H]	4.975

CS(=O)(=O)C1CCC(CO)C1

bond	radicals formed	bond dissociation enthalpy (eV)
C-S	C[S](=O)=O + OCC1C[CH]CC1	3.155
C-S	methyl radical, [CH3] + O=[S](=O)C1CCC(CO)C1	3.161
C-C	CS(=O)(=O)C1C[CH]CC1 + [CH2]O	3.767
C-H	CS(=O)(=O)C1CCC([CH]O)C1 + hydrogen atom, [H]	4.079
C-O	[CH2]C1CCC(S(C)(=O)=O)C1 + hydroxyl radical, [OH]	4.160
C-H	CS(=O)(=O)C1[CH]C(CO)CC1 + hydrogen atom, [H]	4.160
C-H	CS(=O)(=O)C1CC[C](CO)C1 + hydrogen atom, [H]	4.164
C-H	CS(=O)(=O)[C]1CCC(CO)C1 + hydrogen atom, [H]	4.204
C-H	CS(=O)(=O)C1C[CH]C(CO)C1 + hydrogen atom, [H]	4.277
C-H	CS(=O)(=O)C1[CH]CC(CO)C1 + hydrogen atom, [H]	4.288
C-H	[CH2]S(=O)(=O)C1CCC(CO)C1 + hydrogen atom, [H]	4.547
O-H	CS(=O)(=O)C1CCC(C[O])C1 + hydrogen atom, [H]	4.622

OCC=S

bond	radicals formed	bond dissociation enthalpy (eV)
C-H	O[CH]C=S + hydrogen atom, [H]	2.927
C-O	hydroxyl radical, [OH] + [CH2]C=S	3.319
C-C	[CH2]O + [CH]=S	3.644
C-H	OC[C]=S + hydrogen atom, [H]	4.062
O-H	[O]CC=S + hydrogen atom, [H]	4.721

C=CC=C(C(=O)C#CC)C(F)(F)F

bond	radicals formed	bond dissociation enthalpy (eV)
C-H	[CH2]C#CC(=O)C(=CC=C)C(F)(F)F + hydrogen atom, [H]	3.939
C-C	C=CC=[C]C(F)(F)F + CC#C[C]=O	4.048
C-H	C=[C]C=C(C(=O)C#CC)C(F)(F)F + hydrogen atom, [H]	4.245
C-H	C=C[C]=C(C(=O)C#CC)C(F)(F)F + hydrogen atom, [H]	4.370
C-C	C=CC=[C]C(=O)C#CC + F[C](F)F	4.563
C-F	C=CC=C([C](F)F)C(=O)C#CC + fluorine atom, [F]	4.834
C-H	[CH]=CC=C(C(=O)C#CC)C(F)(F)F + hydrogen atom, [H]	4.850
C-C	C=CC=C([C]=O)C(F)(F)F + [C]#CC	4.959
C-C	vinyl radical, [CH]=C + [CH]=C(C(=O)C#CC)C(F)(F)F	5.058
C-C	[C]#CC(=O)C(=CC=C)C(F)(F)F + methyl radical, [CH3]	5.504

COC(=O)C=CC(=O)CBr

bond	radicals formed	bond dissociation enthalpy (eV)
C-Br	[CH2]C(=O)C=CC(=O)OC + bromine atom, [Br]	2.664
C-C	COC(=O)C=C[C]=O + [CH2]Br	3.092
C-O	methyl radical, [CH3] + [O]C(=O)C=CC(=O)CBr	3.865
C-H	COC(=O)C=CC(=O)[CH]Br + hydrogen atom, [H]	4.000
C-C	[CH]=CC(=O)OC + O=[C]CBr	4.127
C-H	[CH2]OC(=O)C=CC(=O)CBr + hydrogen atom, [H]	4.302
C-O	methoxy radical, C[O] + O=[C]C=CC(=O)CBr	4.385
C-C	CO[C]=O + [CH]=CC(=O)CBr	4.522
C-H	COC(=O)C=[C]C(=O)CBr + hydrogen atom, [H]	4.737
C-H	COC(=O)[C]=CC(=O)CBr + hydrogen atom, [H]	4.875